Computed acidities (gas phase, 298.15 K, ±0.5 kcal/mol):

**CCC#CCS**

ion formed: atom | deprotonation enthalpy (kcal/mol)
CCC#CC[S-]: S | 351.2

**N#CC1CCC(CN)C1**

N#C[C-]1CCC(CN)C1: C | 373.4
N#CC1CCC(C[NH-])C1: N | 381.8

**NCC=NN**

[NH-]N=CCN: N | 371.3
[NH-]CC=NN: N | 383.0

**NCC(=O)OCO**

N[CH-]C(=O)OCO: C | 362.5
[NH-]CC(=O)OCO: N | 384.5

**CC=CC(=O)CC(C)C**

CC=CC(=O)[CH-]C(C)C: C | 362.0

**CC(=O)NCC=C=O**

CC(=O)[N-]CC=C=O: N | 353.0
[CH2-]C(=O)NCC=C=O: C | 370.5

**CS(=O)(=O)C1C=CC1**

CS(=O)(=O)[C-]1C=CC1: C | 363.6
[CH2-]S(=O)(=O)C1C=CC1: C | 365.4

**Cn1ncnc1C(N)=O**

Cn1ncnc1C([NH-])=O: N | 353.8